Computed vibrations (gas phase, harmonic):

**COc1ccc([C@@H]2O[C@@H]2[S@](C)=O)cc1, C10H12O3S**

Vibrational wavenumbers, cm⁻¹: 38, 41, 55, 94, 128, 156, 188, 217, 252, 274, 282, 298, 328, 367, 407, 422, 473, 504, 544, 569, 639, 691, 701, 729, 798, 831, 835, 861, 882, 918, 954, 962, 976, 980, 1030, 1064, 1081, 1115, 1127, 1136, 1182, 1191, 1213, 1219, 1261, 1292, 1316, 1331, 1336, 1352, 1424, 1456, 1465, 1473, 1481, 1507, 1518, 1560, 1630, 1666, 3025, 3039, 3095, 3111, 3128, 3145, 3156, 3162, 3171, 3205, 3209, 3225
Zero-point energy: 127.9 kcal/mol
Entropy at 298.15 K (vibrations below 60 cm^-1 counted as 60): 491.2 J/(mol K)
Rotational constants (GHz): 1.249, 0.320, 0.302

**COc1ccc([C@@H]2O[C@H]2[S@@](C)=O)cc1, C10H12O3S**

Vibrational wavenumbers, cm⁻¹: 36, 52, 57, 97, 118, 167, 182, 199, 226, 260, 270, 314, 346, 401, 418, 428, 470, 510, 538, 586, 644, 696, 705, 750, 765, 821, 829, 849, 870, 926, 952, 960, 977, 982, 1030, 1077, 1082, 1120, 1128, 1152, 1183, 1193, 1213, 1223, 1262, 1282, 1299, 1329, 1337, 1343, 1437, 1455, 1469, 1472, 1481, 1507, 1518, 1560, 1632, 1668, 3024, 3046, 3093, 3122, 3151, 3153, 3161, 3167, 3179, 3187, 3208, 3223
Zero-point energy: 128.0 kcal/mol
Entropy at 298.15 K (vibrations below 60 cm^-1 counted as 60): 492.1 J/(mol K)
Rotational constants (GHz): 2.296, 0.229, 0.217